Computed reaction thermochemistry (isolated molecules, 298.15 K, from a machine-learned potential, ±0.6 kcal/mol):

reaction: type | heat of reaction (kcal/mol) | ΔG (kcal/mol)
O=C1CCC(Br)O1 + N -> NC1CCC(=O)O1 + Br: exchange of bromine for amino | -2.8 | -2.2
O=C1CCC(Br)O1 + ClCl -> O=C1CCC(Cl)(Br)O1 + Cl: chlorination of a saturated carbon | -25.6 | -24.9
O=C1CCC(Br)O1 -> O=C1CC=CO1 + Br: loss of hydrogen bromide | 16.7 | 6.0
O=C1CCC(Br)O1 + ClCl -> O=C1OC(Br)CC1Cl + Cl: chlorination of a saturated carbon | -24.1 | -23.6
O=C1OCC1CO + C -> CC1COC1=O + CO: exchange of groups with methane | 6.1 | 3.9
O=C1OCC1CO -> C=C1COC1=O + O: loss of water | 11.6 | 0.5
O=C1OCC1CO + ClCl -> O=C1OC(Cl)C1CO + Cl: chlorination of a saturated carbon | -29.9 | -29.5
O=C1OCC1CO + ClCl -> O=C1OCC1C(O)Cl + Cl: chlorination of a saturated carbon | -32.4 | -31.4
C#Cc1ccnc(F)n1 + O[N+](=O)[O-] -> C#Cc1cc([N+](=O)[O-])nc(F)n1 + O: nitration of the aromatic ring with nitric acid | -24.2 | -22.9
C#Cc1ccnc(F)n1 + O[N+](=O)[O-] -> C#Cc1nc(F)ncc1[N+](=O)[O-] + O: nitration of the aromatic ring with nitric acid | -20.9 | -19.6
C#Cc1ccnc(F)n1 + ClCl -> C#Cc1nc(F)ncc1Cl + Cl: chlorination of the aromatic ring | -25.7 | -25.3
C#Cc1ccnc(F)n1 + [H][H] -> C=Cc1ccnc(F)n1: hydrogenation of the C#C bond to C=C | -45.8 | -36.8
C1=C(C2CO2)CCC1 + ClCl -> ClC1CC=C(C2CO2)C1 + Cl: chlorination of a saturated carbon | -31.0 | -30.3
C1=C(C2CO2)CCC1 + Br -> BrC1(C2CO2)CCCC1: addition of hydrogen bromide to the C=C bond | -16.8 | -5.6
C1=C(C2CO2)CCC1 + ClCl -> ClC1OC1C1=CCCC1 + Cl: chlorination of a saturated carbon | -31.3 | -30.9
C1=C(C2CO2)CCC1 + BrBr -> BrC1CCCC1(Br)C1CO1: addition of bromine to the C=C bond | -27.9 | -15.9